Proton affinities (computed, isolated molecules, 298.15 K, ±2 kJ/mol)

FC(F)(F)OC=CS

| ion formed | atom | proton affinity (kJ/mol) |
| --- | --- | --- |
| FC(F)(F)OC=C[SH2+] | S | 755 |
| FC(F)(F)[OH+]C=CS | O | 686 |

Cc1ccnnc1S

| ion formed | atom | proton affinity (kJ/mol) |
| --- | --- | --- |
| Cc1cc[nH+]nc1S | N | 933 |
| Cc1ccn[nH+]c1S | N | 923 |
| Cc1ccnnc1[SH2+] | S | 758 |

C=CC(Cl)NC=CP(C)C

| ion formed | atom | proton affinity (kJ/mol) |
| --- | --- | --- |
| C=CC(Cl)NC=C[PH+](C)C | P | 984 |
| C=CC(Cl)[NH2+]C=CP(C)C | N | 891 |

CC(C)Oc1nnsn1

| ion formed | atom | proton affinity (kJ/mol) |
| --- | --- | --- |
| CC(C)Oc1nsn[nH+]1 | N | 863 |
| CC(C)Oc1nns[nH+]1 | N | 827 |
| CC(C)Oc1n[nH+]sn1 | N | 818 |
| CC(C)[OH+]c1nnsn1 | O | 739 |